**Conformers (calculated, gas phase, atoms numbered as in the SMILES, hydrogens last, from a machine-learned potential, ±0.1 kcal/mol)**

C1CN[C@@H]2CCC[C@@H]3CNCC[C@H]3C[C@@H]2C1

conformer,shape,relative energy (kcal/mol)
1,differs in other angles,0.00
2,differs in other angles,0.76
3,differs in other angles,2.81

C1CN[C@H]2CCCC[C@H]2NC1

conformer,shape,relative energy (kcal/mol)
1,N3 on C4 axial; N10 on C9 equatorial,0.00
2,N3 on C4 equatorial; N10 on C9 axial,0.83
3,N3 on C4 axial; N10 on C9 equatorial,2.98
4,differs in other angles,5.02
5,differs in other angles,5.35

C1CN[C@@H]2CCCNC[C@H]2OC1

conformer,shape,relative energy (kcal/mol)
1,differs in other angles,0.00
2,differs in other angles,0.01
3,differs in other angles,0.94
4,differs in other angles,1.37
5,differs in other angles,4.24

C1CN[C@@H]2CCCNCC[C@@H]2C1

conformer,shape,relative energy (kcal/mol)
1,C5 on C4 equatorial; C10 on C11 axial,0.00
2,C5 on C4 equatorial; C10 on C11 axial,1.56
3,C5 on C4 axial; C10 on C11 equatorial,3.19
4,differs in other angles,5.23
5,differs in other angles,7.36

C1CN[C@@H]2CCCNCC[C@H]2C1

conformer,shape,relative energy (kcal/mol)
1,C5 on C4 equatorial; C10 on C11 equatorial,0.00
2,C5 on C4 equatorial; C10 on C11 equatorial,0.83
3,C5 on C4 equatorial; C10 on C11 equatorial,1.62
4,C5 on C4 equatorial; C10 on C11 equatorial,2.29

C1CN[C@@H]2CCCO[C@H]2SC1

conformer,shape,relative energy (kcal/mol)
1,N3 on C4 equatorial; S10 on C9 equatorial,0.00
2,N3 on C4 equatorial; S10 on C9 equatorial,1.54
3,differs in other angles,6.92
4,differs in other angles,7.68
5,differs in other angles,8.52